# Electron affinities of radicals (calculated, gas phase, 298.15 K, machine-learned potential, ±0.02 eV)

{"radical": "CCCC(=O)C=CCC[NH]", "anion": "CCCC(=O)C=CCC[NH-]", "electron_affinity_ev": 1.199}
{"radical": "CC[CH]C(=O)C=CCC1CC1", "anion": "CC[CH-]C(=O)C=CCC1CC1", "electron_affinity_ev": 1.855}
{"radical": "CC[CH]C(=O)C=CCN", "anion": "CC[CH-]C(=O)C=CCN", "electron_affinity_ev": 2.035}
{"radical": "CC[CH]C(=O)C=CCCN", "anion": "CC[CH-]C(=O)C=CCCN", "electron_affinity_ev": 2.069}
{"radical": "CC[CH]C(=O)C=CCC(=O)OC", "anion": "CC[CH-]C(=O)C=CCC(=O)OC", "electron_affinity_ev": 2.080}
{"radical": "CC[CH]C(=O)C=CCC=O", "anion": "CC[CH-]C(=O)C=CCC=O", "electron_affinity_ev": 2.226}
{"radical": "CCCC(=O)C=C[CH]C(N)=O", "anion": "CCCC(=O)C=C[CH-]C(N)=O", "electron_affinity_ev": 2.419}
{"radical": "CC[CH]C(=O)C=CCC(N)=O", "anion": "CC[CH-]C(=O)C=CCC(N)=O", "electron_affinity_ev": 2.528}
{"radical": "CCCC(=O)C=C[CH]C(=O)OC", "anion": "CCCC(=O)C=C[CH-]C(=O)OC", "electron_affinity_ev": 2.547}
{"radical": "CCCC(=O)C=C[CH]C=O", "anion": "CCCC(=O)C=C[CH-]C=O", "electron_affinity_ev": 2.667}
{"radical": "CCCC(=O)C=CCC([NH])=O", "anion": "CCCC(=O)C=CCC([NH-])=O", "electron_affinity_ev": 3.279}